Conformers of OC/N=C\CCc1ccccc1, computed (gas phase, atoms numbered as in the SMILES, hydrogens last, machine-learned potential, ±0.1 kcal/mol)

{"conformer": "1", "shape": "H13-O1-C2-N3 35°; O1-C2-N3-C4 155°; N3-C4-C5-C6 101°; C4-C5-C6-C7 -66°; C5-C6-C7-C8 -83°", "energy_above_the_lowest_kcal_per_mol": 0.00}
{"conformer": "2", "shape": "H13-O1-C2-N3 25°; O1-C2-N3-C4 168°; N3-C4-C5-C6 -103°; C4-C5-C6-C7 -178°; C5-C6-C7-C8 88°", "energy_above_the_lowest_kcal_per_mol": 1.11}
{"conformer": "3", "shape": "H13-O1-C2-N3 -24°; O1-C2-N3-C4 -167°; N3-C4-C5-C6 121°; C4-C5-C6-C7 176°; C5-C6-C7-C8 -84°", "energy_above_the_lowest_kcal_per_mol": 1.18}
{"conformer": "4", "shape": "H13-O1-C2-N3 -59°; O1-C2-N3-C4 -72°; N3-C4-C5-C6 -108°; C4-C5-C6-C7 70°; C5-C6-C7-C8 84°", "energy_above_the_lowest_kcal_per_mol": 1.53}
{"conformer": "5", "shape": "H13-O1-C2-N3 66°; O1-C2-N3-C4 65°; N3-C4-C5-C6 -106°; C4-C5-C6-C7 -180°; C5-C6-C7-C8 97°", "energy_above_the_lowest_kcal_per_mol": 1.74}